Calculated electron affinities of radicals (gas phase, 298.15 K, ±0.03 eV)

radical	anion	electron affinity (eV)
Cc1ncnc(N[O])n1	Cc1ncnc(N[O-])n1	1.922
Cc1ncnc([N]O)n1	Cc1ncnc([N-]O)n1	2.613
Cc1ncnnc1NCc1c([NH])nsc1S(=O)(=O)C1CC(C)C1	Cc1ncnnc1NCc1c([NH-])nsc1S(=O)(=O)C1CC(C)C1	3.138
Cc1ncnnc1[N]Cc1c(N)nsc1S(=O)(=O)C1CC(C)C1	Cc1ncnnc1[N-]Cc1c(N)nsc1S(=O)(=O)C1CC(C)C1	3.503
Cc1ncnnc1C(=O)[N]c1cc(Cl)ccc1Br	Cc1ncnnc1C(=O)[N-]c1cc(Cl)ccc1Br	3.622